Reaction enthalpies from bond strengths (computed, isolated molecules, 298.15 K, bond dissociation enthalpies in kcal/mol, ±0.6 kcal/mol):

CC(C)C1CCCCC1C(C)(C)C + CCl → C + CC(C)C1CCC(Cl)CC1C(C)(C)C
Broken: H-C in CC(C)C1CCCCC1C(C)(C)C 96.8, C-Cl in CCl 83.6
Formed: H-C in C 104.7, C-Cl in CC(C)C1CCC(Cl)CC1C(C)(C)C 84.6
ΔH = 180.4 - 189.3 = -8.9 kcal/mol

CC1CCCCC1C(=O)O + CCl → CC1CCCCC1C + O=C(O)Cl
Broken: C-C in CC1CCCCC1C(=O)O 92.2, C-Cl in CCl 83.6
Formed: C-C in CC1CCCCC1C 88.5, C-Cl in O=C(O)Cl 84.1
ΔH = 175.8 - 172.6 = 3.2 kcal/mol